**Conformers (calculated, gas phase, atoms numbered as in the SMILES, hydrogens last, ±0.4 kJ/mol)**

**O=S(=O)(c1cccnc1)C1CCCCCC1**

{"conformer": "1", "shape": "O1-S2-C4-C5 -155°; O1-S2-C10-C11 -54°", "delta_e_kj_per_mol": 0.0}
{"conformer": "2", "shape": "O1-S2-C4-C5 21°; O1-S2-C10-C11 -54°", "delta_e_kj_per_mol": 0.1}
{"conformer": "3", "shape": "O1-S2-C4-C5 11°; O1-S2-C10-C11 71°", "delta_e_kj_per_mol": 0.2}
{"conformer": "4", "shape": "O1-S2-C4-C5 -13°; O1-S2-C10-C11 -68°", "delta_e_kj_per_mol": 0.6}
{"conformer": "5", "shape": "O1-S2-C4-C5 160°; O1-S2-C10-C11 -69°", "delta_e_kj_per_mol": 0.9}

**O=S(=O)(c1cccnc1)[C@@H]1CCCCS1**

{"conformer": "1", "shape": "O1-S2-C4-C5 -156°; O1-S2-C10-C11 -50°; S2 on C10 equatorial", "delta_e_kj_per_mol": 0.0}
{"conformer": "2", "shape": "O1-S2-C4-C5 18°; O1-S2-C10-C11 66°; S2 on C10 equatorial", "delta_e_kj_per_mol": 0.2}
{"conformer": "3", "shape": "O1-S2-C4-C5 151°; O1-S2-C10-C11 -63°", "delta_e_kj_per_mol": 4.7}
{"conformer": "4", "shape": "O1-S2-C4-C5 -157°; O1-S2-C10-C11 -43°", "delta_e_kj_per_mol": 6.2}
{"conformer": "5", "shape": "O1-S2-C4-C5 19°; O1-S2-C10-C11 -45°", "delta_e_kj_per_mol": 7.6}

**O=S(=O)(c1cccnc1)[C@@H]1CS[C@@]2(/N=N/c3nnc[nH]3)NCS[C@H]12**

{"conformer": "1", "shape": "O1-S2-C4-C5 141°; O1-S2-C10-C11 -59°; S12-C13-N14-N15 120°; N14-N15-C16-N17 171°; hydrogen bond N20-H···O3 1.94 Å", "delta_e_kj_per_mol": 0.0}
{"conformer": "2", "shape": "O1-S2-C4-C5 139°; O1-S2-C10-C11 -61°; S12-C13-N14-N15 120°; N14-N15-C16-N17 171°; hydrogen bond N20-H···O3 1.94 Å", "delta_e_kj_per_mol": 0.0}
{"conformer": "3", "shape": "O1-S2-C4-C5 23°; O1-S2-C10-C11 173°; S12-C13-N14-N15 116°; N14-N15-C16-N17 173°; hydrogen bond N20-H···O3 1.92 Å", "delta_e_kj_per_mol": 2.1}
{"conformer": "4", "shape": "O1-S2-C4-C5 -22°; O1-S2-C10-C11 41°; S12-C13-N14-N15 115°; N14-N15-C16-N17 172°; hydrogen bond N20-H···O1 1.92 Å", "delta_e_kj_per_mol": 2.7}
{"conformer": "5", "shape": "O1-S2-C4-C5 -36°; O1-S2-C10-C11 -60°; S12-C13-N14-N15 118°; N14-N15-C16-N17 172°; hydrogen bond N20-H···O3 1.93 Å", "delta_e_kj_per_mol": 15.6}

**O=S(=O)(c1cccnc1)[C@@H]1CS[C@]2(/N=N/c3nnc[nH]3)NCS[C@H]12**

{"conformer": "1", "shape": "O1-S2-C4-C5 -166°; O1-S2-C10-C11 69°; S12-C13-N14-N15 104°; N14-N15-C16-N17 -178°", "delta_e_kj_per_mol": 0.0}
{"conformer": "2", "shape": "O1-S2-C4-C5 -165°; O1-S2-C10-C11 67°; S12-C13-N14-N15 105°; N14-N15-C16-N17 -178°", "delta_e_kj_per_mol": 0.1}
{"conformer": "3", "shape": "O1-S2-C4-C5 -146°; O1-S2-C10-C11 -50°; S12-C13-N14-N15 -127°; N14-N15-C16-N17 177°", "delta_e_kj_per_mol": 1.0}
{"conformer": "4", "shape": "O1-S2-C4-C5 137°; O1-S2-C10-C11 -62°; S12-C13-N14-N15 106°; N14-N15-C16-N17 6°; hydrogen bond N20-H···N8 2.03 Å", "delta_e_kj_per_mol": 4.3}
{"conformer": "5", "shape": "O1-S2-C4-C5 -145°; O1-S2-C10-C11 -52°; S12-C13-N14-N15 105°; N14-N15-C16-N17 -179°", "delta_e_kj_per_mol": 8.7}

**O=S(=O)(c1cccnc1)c1c[nH]nc1/C=N/O**

{"conformer": "1", "shape": "O1-S2-C4-C5 -172°; O1-S2-C10-C11 125°; N13-C14-C15-N16 171°; C15-N16-O17-H25 179°", "delta_e_kj_per_mol": 0.0}
{"conformer": "2", "shape": "O1-S2-C4-C5 137°; O1-S2-C10-C11 -3°; N13-C14-C15-N16 174°; C15-N16-O17-H25 -178°", "delta_e_kj_per_mol": 1.2}
{"conformer": "3", "shape": "O1-S2-C4-C5 22°; O1-S2-C10-C11 146°; N13-C14-C15-N16 25°; C15-N16-O17-H25 180°", "delta_e_kj_per_mol": 7.0}
{"conformer": "4", "shape": "O1-S2-C4-C5 -153°; O1-S2-C10-C11 -12°; N13-C14-C15-N16 -28°; C15-N16-O17-H25 180°", "delta_e_kj_per_mol": 7.1}
{"conformer": "5", "shape": "O1-S2-C4-C5 -157°; O1-S2-C10-C11 146°; N13-C14-C15-N16 23°; C15-N16-O17-H25 -179°", "delta_e_kj_per_mol": 8.8}

**O=S(=O)(c1cccnc1)c1c[nH]nc1/C=N\O**

{"conformer": "1", "shape": "O1-S2-C4-C5 153°; O1-S2-C10-C11 14°; N13-C14-C15-N16 7°; C15-N16-O17-H25 -3°; hydrogen bond O17-H···N13 1.82 Å", "delta_e_kj_per_mol": 0.0}
{"conformer": "2", "shape": "O1-S2-C4-C5 -148°; O1-S2-C10-C11 -11°; N13-C14-C15-N16 -7°; C15-N16-O17-H25 2°; hydrogen bond O17-H···N13 1.82 Å", "delta_e_kj_per_mol": 0.1}
{"conformer": "3", "shape": "O1-S2-C4-C5 -158°; O1-S2-C10-C11 145°; N13-C14-C15-N16 6°; C15-N16-O17-H25 -3°; hydrogen bond O17-H···N13 1.82 Å", "delta_e_kj_per_mol": 2.5}